**Enthalpies of isomers (calculated, isolated molecules, 298.15 K, from a machine-learned potential, ±1.4 kJ/mol)**

C11H13NO

| isomer | ΔH relative to the lowest isomer listed (kJ/mol) |
| --- | --- |
| Cc1ccc(C[C@H](C#N)CO)cc1 | 0 |
| Cc1ccc([C@H](C#N)CCO)cc1 | 3 |
| CC[C@H](C#N)c1ccc(OC)cc1 | 36 |
| COC[C@H](C#N)Cc1ccccc1 | 50 |
| C/N=C(/C=O)Cc1ccc(C)cc1 | 51 |
| COCC[C@H](C#N)c1ccccc1 | 51 |
| C/N=C(\CC=O)c1ccc(C)cc1 | 54 |
| C=C[C@H](C=O)Cc1ccc(N)cc1 | 56 |
| C/N=C(/CC=O)Cc1ccccc1 | 62 |
| C=CC/C(=N\C)Oc1ccccc1 | 109 |
| C=C/C(COc1ccccc1)=N\C | 139 |
| N#C[C@H](CC1CCC1)c1ccco1 | 147 |

C16H17N3O3S

| isomer | ΔH relative to the lowest isomer listed (kJ/mol) |
| --- | --- |
| O=C(Nc1cccc2cnccc12)N[C@H]1CO[C@H]2COCS[C@@H]12 | 0 |
| O=C(Nc1cccc2cnccc12)N[C@H]1CO[C@@H]2COCS[C@@H]21 | 5 |
| O=C(Nc1cccc2cnccc12)N[C@H]1CO[C@H]2COCS[C@H]12 | 9 |
| O=C(Nc1cccc2cnccc12)N[C@H]1CO[C@@H]2COCS[C@H]21 | 10 |

C12H19BrF3NO5Si

| isomer | ΔH relative to the lowest isomer listed (kJ/mol) |
| --- | --- |
| C[C@H]1[C@@H](C=O)[C@]1(O[C@@H](Br)C[Si](C)(C)CNC(=O)O)OC(F)(F)F | 0 |
| C[C@H]1[C@H](C=O)[C@]1(O[C@@H](Br)C[Si](C)(C)CNC(=O)O)OC(F)(F)F | 2 |
| C[C@H]1[C@H](C=O)[C@@]1(O[C@H](Br)C[Si](C)(C)CNC(=O)O)OC(F)(F)F | 2 |
| C[C@H]1[C@H](C=O)[C@@]1(O[C@@H](Br)C[Si](C)(C)CNC(=O)O)OC(F)(F)F | 2 |

C17H16N2O3

| isomer | ΔH relative to the lowest isomer listed (kJ/mol) |
| --- | --- |
| C=Cc1ncc(C(=O)O)cc1/N=C/c1ccccc1CCO | 0 |
| C=Cc1ncc(C(=O)O)cc1/N=C\c1ccccc1CCO | 15 |